One bond to hydrogen stretched or pressed: calculated positions (Å) and forces (eV/Å, ±0.009); atoms in the order of the SMILES, hydrogens last

molecule	bond	relaxed length (Å)	length (Å)	force on H, away from its neighbour (eV/Å)	energy above the relaxed shape (eV)
CP(C)COC(=N)Cc1ccc(N)cc1	C1–H17	1.089	0.960	6.305	0.359

CP(C)COC(=N)Cc1ccc(N)cc1

atom x y z Fx Fy Fz
C1 0.671 -1.424 2.460 -1.939 -1.623 -5.463
P2 2.117 -1.834 1.405 -0.044 -0.018 -0.067
C3 1.259 -2.032 -0.203 0.043 -0.018 -0.007
C4 2.832 -0.145 1.205 -0.021 -0.013 -0.031
O5 1.890 0.851 0.770 0.019 0.000 -0.001
C6 1.935 1.227 -0.522 -0.015 0.000 0.033
N7 2.813 0.787 -1.326 0.001 0.009 -0.032
C8 0.797 2.173 -0.815 -0.023 -0.013 -0.028
C9 -0.527 1.453 -0.750 0.028 0.007 -0.004
C10 -1.276 1.427 0.424 -0.015 -0.019 -0.013
C11 -2.456 0.700 0.507 -0.007 0.007 0.027
C12 -2.919 -0.028 -0.590 -0.012 -0.014 -0.006
N13 -4.133 -0.717 -0.527 0.018 0.039 0.016
C14 -2.178 0.002 -1.773 -0.005 -0.008 0.004
C15 -0.999 0.731 -1.845 0.008 0.010 -0.007
H16 0.053 -2.315 2.570 -0.017 -0.008 -0.106
H17 0.970 -1.163 3.334 1.987 1.716 5.732
H18 0.070 -0.625 2.026 -0.013 -0.059 -0.083
H19 0.708 -2.971 -0.184 -0.002 -0.003 0.000
H20 0.560 -1.218 -0.397 -0.008 0.010 0.000
H21 1.992 -2.075 -1.008 -0.008 0.000 -0.004
H22 3.187 0.186 2.180 0.012 0.016 0.021
H23 3.669 -0.184 0.512 0.004 0.000 0.005
H24 2.677 1.200 -2.242 0.004 -0.010 0.019
H25 0.818 2.975 -0.078 0.006 0.019 0.007
H26 0.949 2.608 -1.801 0.000 -0.005 0.011
H27 -0.926 1.972 1.290 0.005 0.008 0.014
H28 -3.025 0.697 1.428 0.006 -0.001 -0.007
H29 -4.205 -1.485 -1.171 -0.005 -0.021 -0.014
H30 -4.401 -0.994 0.403 0.001 -0.002 -0.011
H31 -2.528 -0.546 -2.638 -0.002 -0.004 -0.003
H32 -0.433 0.730 -2.768 -0.008 -0.001 0.005